Computed enthalpies of isomers (gas phase, 298.15 K):

**C9H20N2S (±2 kJ/mol)**

isomer: ΔH relative to the lowest isomer listed (kJ/mol)
CC(C)(C)NC[C@H]1CS[C@H](N)C1: 0.0
CC(C)(C)[C@H]1CCCN[C@@H](S)N1: 26.9
CC(C)(CS)C1(NN)CCCC1: 105.0

**C12H14N4O2S (±3 kJ/mol)**

CN[C@H](C(C)=O)[C@](C)(C=O)c1nc2ncncc2s1: 0.0
CO[C@](N)(Sc1ccncn1)c1ccc(CO)nc1: 30.5
C=Cc1ncoc1NC(=O)CCCCc1nncs1: 56.3

**C3H6OS (±0.6 kJ/mol)**

O/C=C\CS: 0.0
O/C=C/CS: 4.9

**C12H16N4O2S (±1.2 kJ/mol)**

N#C[C@H]1CC[C@H]2CCC[C@@]2(S(=O)(=O)c2nc[nH]n2)C1: 0.0
N#C[C@H]1CC[C@@H]2CCC[C@]2(S(=O)(=O)c2nc[nH]n2)C1: 5.3
N#C[C@H]1CC[C@@H]2CCC[C@@]2(S(=O)(=O)c2nc[nH]n2)C1: 15.8
N#C[C@H]1CC[C@H]2CCC[C@]2(S(=O)(=O)c2nc[nH]n2)C1: 38.7